# Calculated geometry (isolated molecules, Å, at the energy minimum)

## C[C@H]1CC[C@H](OC(F)(F)F)C[C@H]1C(=O)Nc1ccccc1, C15H18F3NO2

39
C[C@H]1CC[C@H](OC(F)(F)F)C[C@H]1C(=O)Nc1ccccc1
C -2.127 0.907 1.765
C -1.873 -0.516 1.288
C -2.694 -0.839 0.042
C -2.464 -2.270 -0.432
C -0.994 -2.508 -0.702
O -0.835 -3.921 -1.007
C -0.118 -4.194 -2.095
F -0.019 -5.508 -2.217
F -0.672 -3.715 -3.217
F 1.123 -3.687 -2.043
C -0.141 -2.203 0.517
C -0.371 -0.790 1.067
C 0.250 0.253 0.152
O -0.014 0.314 -1.038
N 1.110 1.108 0.780
C 1.821 2.200 0.246
C 2.634 2.912 1.132
C 3.364 4.005 0.692
C 3.293 4.401 -0.639
C 2.485 3.690 -1.516
C 1.745 2.590 -1.090
H -1.543 1.142 2.656
H -3.180 1.045 2.009
H -1.868 1.629 0.989
H -2.185 -1.209 2.077
H -2.430 -0.141 -0.754
H -3.752 -0.692 0.267
H -2.789 -2.978 0.335
H -3.036 -2.481 -1.335
H -0.667 -1.918 -1.554
H -0.411 -2.924 1.294
H 0.911 -2.356 0.279
H 0.120 -0.730 2.043
H 1.245 0.953 1.763
H 2.692 2.605 2.169
H 3.987 4.545 1.390
H 3.860 5.253 -0.986
H 2.423 3.988 -2.553
H 1.121 2.042 -1.774

Rotational constants (GHz): 0.515, 0.150, 0.128

## C[C@H]1CC[C@H](OC(F)(F)F)C[C@@H]1C(=O)Nc1ccccc1, C15H18F3NO2

39
C[C@H]1CC[C@H](OC(F)(F)F)C[C@@H]1C(=O)Nc1ccccc1
C 1.027 0.782 -2.526
C 1.318 -0.388 -1.597
C 2.821 -0.597 -1.434
C 3.147 -1.752 -0.493
C 2.490 -1.523 0.850
O 2.748 -2.681 1.685
C 3.308 -2.420 2.864
F 3.454 -3.553 3.526
F 4.516 -1.845 2.748
F 2.572 -1.586 3.616
C 0.991 -1.349 0.721
C 0.667 -0.187 -0.223
C -0.843 -0.094 -0.375
O -1.480 -0.992 -0.894
N -1.394 1.055 0.117
C -2.747 1.445 0.143
C -3.039 2.665 0.758
C -4.345 3.126 0.819
C -5.377 2.373 0.267
C -5.081 1.160 -0.341
C -3.775 0.684 -0.411
H -0.044 0.912 -2.684
H 1.492 0.626 -3.499
H 1.427 1.710 -2.111
H 0.879 -1.296 -2.021
H 3.269 0.326 -1.050
H 3.272 -0.777 -2.411
H 2.769 -2.691 -0.904
H 4.223 -1.859 -0.360
H 2.930 -0.645 1.328
H 0.553 -1.181 1.705
H 0.559 -2.264 0.314
H 1.056 0.743 0.208
H -0.750 1.714 0.517
H -2.237 3.251 1.191
H -4.554 4.072 1.296
H -6.396 2.728 0.313
H -5.875 0.566 -0.771
H -3.550 -0.257 -0.882

Rotational constants (GHz): 0.558, 0.126, 0.112

## COc1ccc(NC(=O)c2ncncn2)cc1F, C11H9FN4O2

27
COc1ccc(NC(=O)c2ncncn2)cc1F
C -5.099 0.921 -1.418
O -4.003 0.440 -2.173
C -2.829 0.313 -1.513
C -2.610 0.593 -0.171
C -1.351 0.429 0.412
C -0.289 -0.023 -0.359
N 1.010 -0.215 0.138
C 1.455 -0.010 1.403
O 0.803 0.381 2.347
C 2.934 -0.336 1.542
N 3.580 -0.768 0.456
C 4.868 -1.042 0.646
N 5.523 -0.919 1.796
C 4.771 -0.476 2.804
N 3.478 -0.168 2.742
C -0.493 -0.313 -1.714
C -1.740 -0.143 -2.263
F -1.927 -0.422 -3.557
H -5.341 0.241 -0.599
H -4.893 1.914 -1.017
H -5.934 0.972 -2.107
H -3.421 0.945 0.447
H -1.202 0.653 1.454
H 1.714 -0.545 -0.504
H 5.428 -1.395 -0.210
H 5.257 -0.356 3.762
H 0.310 -0.669 -2.344

Rotational constants (GHz): 1.385, 0.163, 0.146

## Nc1ccc(C[C@H](Cl)OC(F)(F)F)cc1, C9H9ClF3NO

24
Nc1ccc(C[C@H](Cl)OC(F)(F)F)cc1
N 1.416 3.559 1.055
C 1.036 2.373 0.426
C -0.270 2.199 -0.037
C -0.629 1.042 -0.713
C 0.298 0.030 -0.953
C -0.100 -1.251 -1.633
C -0.542 -2.290 -0.621
Cl -0.818 -3.862 -1.423
O -1.746 -1.840 -0.033
C -1.902 -2.103 1.280
F -3.081 -1.639 1.646
F -0.964 -1.512 2.025
F -1.849 -3.405 1.554
C 1.601 0.212 -0.492
C 1.971 1.364 0.187
H 0.662 4.046 1.511
H 2.212 3.468 1.663
H -1.004 2.976 0.132
H -1.649 0.922 -1.054
H 0.735 -1.669 -2.192
H -0.924 -1.094 -2.328
H 0.213 -2.460 0.142
H 2.344 -0.556 -0.669
H 2.990 1.488 0.528

Rotational constants (GHz): 0.870, 0.318, 0.263